Conformers of FC(F)[C@@]1(F)[C@@H]2C[C@@H]2CC[C@@H]1Cl, computed (gas phase, atoms numbered as in the SMILES, hydrogens last, from a machine-learned potential, ±0.4 kJ/mol)

| conformer | shape | relative energy (kJ/mol) |
| --- | --- | --- |
| 1 | F1-C2-C4-F5 176° | 0.0 |
| 2 | F1-C2-C4-F5 179° | 13.6 |
| 3 | F1-C2-C4-F5 176° | 16.3 |
| 4 | F1-C2-C4-F5 -63° | 20.4 |
| 5 | F1-C2-C4-F5 59° | 31.9 |